**Bond dissociation enthalpies (calculated, isolated molecules, 298.15 K, from a machine-learned potential, ±0.02 eV)**

CC(C)(C)CC(C#N)CC=O

bond	radicals formed	bond dissociation enthalpy (eV)
C-C	[CH3] + C[C](C)CC(C#N)CC=O	3.739
C-C	C[C](C)C + [CH2]C(C#N)CC=O	3.781
C-C	[CH2]C(C)(C)C + N#C[CH]CC=O	3.535
C-C	CC(C)(C)C[CH]CC=O + [C]#N	5.123
C-C	CC(C)(C)C[CH]C#N + [CH2]C=O	3.156
C-C	[CH2]C(C#N)CC(C)(C)C + [CH]=O	3.678
C-H	[CH2]C(C)(C)CC(C#N)CC=O + [H]	4.421
C-H	CC(C)(C)[CH]C(C#N)CC=O + [H]	4.333
C-H	CC(C)(C)C[C](C#N)CC=O + [H]	3.902
C-H	CC(C)(C)CC(C#N)[CH]C=O + [H]	4.008
C-H	CC(C)(C)CC(C#N)C[C]=O + [H]	3.901

C#Cc1cc(C(F)(F)F)n[nH]1

bond	radicals formed	bond dissociation enthalpy (eV)
C-C	[C]#C + FC(F)(F)c1c[c][nH]n1	6.354
C-C	C#Cc1c[c]n[nH]1 + F[C](F)F	4.919
C-F	C#Cc1cc([C](F)F)n[nH]1 + [F]	5.255
C-H	[C]#Cc1cc(C(F)(F)F)n[nH]1 + [H]	5.660
C-H	C#Cc1[c]c(C(F)(F)F)n[nH]1 + [H]	5.322
N-H	C#CC1=CC(C(F)(F)F)=N[N]1 + [H]	4.626